## Geometry (computed, isolated molecules, Å, at the energy minimum)

### C=C[C@H](C[C@@H](C=C)[S@](C)=O)C(=O)O, C9H14O3S

27
C=C[C@H](C[C@@H](C=C)[S@](C)=O)C(=O)O C9H14O3S
C -0.552 -0.346 -3.683
C -0.627 -1.300 -2.758
C -0.538 -1.108 -1.270
C -0.117 0.318 -0.888
C 0.199 0.587 0.588
C 0.718 1.981 0.758
C 1.909 2.268 1.282
S -1.314 0.422 1.605
C -0.527 0.483 3.211
O -1.805 -0.988 1.464
C 0.453 -2.111 -0.683
O 1.438 -2.474 -1.269
O 0.183 -2.544 0.554
H -0.385 0.693 -3.439
H -0.651 -0.590 -4.731
H -0.785 -2.324 -3.075
H -1.519 -1.317 -0.841
H 0.792 0.561 -1.443
H -0.889 1.018 -1.217
H 0.916 -0.140 0.977
H 0.079 2.779 0.396
H 2.570 1.489 1.637
H 2.255 3.289 1.353
H 0.206 -0.320 3.270
H -0.064 1.455 3.357
H -1.318 0.325 3.940
H -0.625 -2.106 0.905

Rotational constants (GHz): 0.942, 0.500, 0.440

### C=C[C@@H](C[C@@H](C=C)C(=O)O)[S@](C)=O, C9H14O3S

27
C=C[C@@H](C[C@@H](C=C)C(=O)O)[S@](C)=O C9H14O3S
C 1.606 -1.476 1.211
C 1.210 -0.209 1.356
C -0.136 0.301 0.954
C -0.633 -0.178 -0.410
C 0.279 0.218 -1.559
C -0.127 -0.359 -2.896
C -1.218 -1.086 -3.121
C 0.362 1.724 -1.707
O -0.363 2.528 -1.182
O 1.367 2.083 -2.531
S -1.439 -0.248 2.140
C -0.658 0.324 3.652
O -1.398 -1.730 2.182
H 0.969 -2.223 0.759
H 2.578 -1.793 1.560
H 1.874 0.498 1.841
H -0.178 1.390 0.998
H -0.723 -1.265 -0.390
H -1.631 0.229 -0.580
H 1.298 -0.121 -1.354
H 0.547 -0.138 -3.714
H -1.427 -1.462 -4.111
H -1.924 -1.331 -2.341
H 1.333 3.046 -2.599
H 0.272 -0.221 3.793
H -0.490 1.398 3.592
H -1.351 0.099 4.458

Rotational constants (GHz): 1.088, 0.418, 0.385

### C=C[C@@H](C[C@@H](C=C)C(=O)O)[S@@](C)=O, C9H14O3S

27
C=C[C@@H](C[C@@H](C=C)C(=O)O)[S@@](C)=O C9H14O3S
C -0.405 -0.590 3.025
C 0.445 -0.820 2.025
C 0.017 -1.142 0.628
C 0.568 -0.155 -0.398
C 0.259 1.306 -0.060
C 0.900 2.208 -1.084
C 0.261 2.902 -2.023
C -1.230 1.540 0.003
O -2.064 0.890 -0.576
O -1.545 2.591 0.780
S 0.624 -2.841 0.293
C -0.095 -3.055 -1.341
O 2.093 -2.740 0.100
H -0.051 -0.362 4.020
H -1.476 -0.627 2.872
H 1.515 -0.781 2.196
H -1.072 -1.205 0.572
H 0.147 -0.362 -1.380
H 1.651 -0.285 -0.461
H 0.666 1.555 0.922
H 1.983 2.233 -1.045
H -0.818 2.896 -2.109
H 0.809 3.499 -2.736
H -2.506 2.684 0.740
H 0.079 -4.092 -1.617
H -1.164 -2.852 -1.304
H 0.409 -2.396 -2.043

Rotational constants (GHz): 1.038, 0.441, 0.386

### NC(=S)CCCl, C3H6ClNS

12
NC(=S)CCCl C3H6ClNS
N 0.177 -1.836 -0.314
C -0.435 -0.695 -0.661
S -0.956 -0.378 -2.188
C -0.604 0.303 0.460
C 0.364 1.464 0.328
Cl 2.049 0.923 0.587
H 0.621 -1.926 0.582
H 0.396 -2.501 -1.035
H -1.615 0.702 0.400
H -0.475 -0.172 1.433
H 0.315 1.893 -0.668
H 0.163 2.223 1.076

Rotational constants (GHz): 3.983, 1.293, 1.189

### O=C(N[C@H]1CCCSO[C@@H]1/C=N/O)[C@H]1CCCCc2ccccc21, C18H24N2O3S

48
O=C(N[C@H]1CCCSO[C@@H]1/C=N/O)[C@H]1CCCCc2ccccc21 C18H24N2O3S
O 2.017 0.643 -0.601
C 0.966 0.571 0.013
N 0.691 -0.468 0.851
C 1.562 -1.634 0.861
C 2.839 -1.367 1.666
C 4.060 -2.108 1.128
C 4.062 -3.607 1.380
S 2.625 -4.488 0.763
O 1.493 -3.916 1.839
C 0.722 -2.791 1.421
C -0.331 -3.211 0.442
N -1.467 -2.643 0.498
O -2.313 -3.102 -0.513
C -0.131 1.624 -0.065
C 0.416 2.954 -0.600
C -0.360 4.165 -0.094
C -1.832 4.232 -0.488
C -2.684 3.062 0.023
C -2.534 1.814 -0.805
C -3.611 1.359 -1.564
C -3.494 0.251 -2.398
C -2.279 -0.414 -2.483
C -1.199 0.024 -1.723
C -1.312 1.125 -0.876
H -0.276 -0.599 1.111
H 1.847 -1.853 -0.172
H 2.670 -1.607 2.719
H 3.037 -0.299 1.598
H 4.137 -1.916 0.056
H 4.957 -1.690 1.591
H 4.135 -3.833 2.445
H 4.906 -4.089 0.881
H 0.240 -2.448 2.338
H -0.090 -3.948 -0.322
H -3.066 -2.509 -0.446
H -0.473 1.788 0.963
H 0.417 2.924 -1.691
H 1.457 3.044 -0.293
H 0.138 5.069 -0.450
H -0.293 4.188 0.999
H -2.247 5.161 -0.091
H -1.924 4.285 -1.576
H -2.428 2.864 1.068
H -3.734 3.353 0.011
H -4.553 1.889 -1.505
H -4.341 -0.079 -2.982
H -2.166 -1.273 -3.130
H -0.255 -0.501 -1.800

Rotational constants (GHz): 0.397, 0.138, 0.111

### CC(=O)C[C@H](CO)[Si](C)(C)C, C8H18O2Si

29
CC(=O)C[C@H](CO)[Si](C)(C)C C8H18O2Si
C -0.740 -3.291 1.871
C -0.480 -1.808 1.861
O -0.425 -1.166 2.888
C -0.269 -1.183 0.495
C -0.244 0.344 0.487
C -1.658 0.915 0.512
O -2.499 0.317 1.488
Si 0.762 1.022 -0.959
C 0.097 0.335 -2.567
C 2.545 0.500 -0.747
C 0.658 2.888 -0.980
H -0.038 -3.811 1.220
H -0.673 -3.675 2.884
H -1.742 -3.471 1.480
H -1.042 -1.566 -0.177
H 0.673 -1.608 0.129
H 0.269 0.669 1.401
H -1.613 1.998 0.660
H -2.158 0.733 -0.442
H -1.994 0.252 2.303
H 0.146 -0.754 -2.588
H 0.675 0.708 -3.413
H -0.943 0.625 -2.726
H 2.952 0.864 0.197
H 2.659 -0.585 -0.764
H 3.160 0.905 -1.553
H 1.290 3.299 -1.769
H -0.361 3.233 -1.159
H 0.993 3.312 -0.032

Rotational constants (GHz): 1.347, 0.561, 0.490